Heats of reaction (calculated, isolated molecules, 298.15 K, ±0.02 eV)

reaction	reaction enthalpy (eV)	Gibbs energy of reaction (eV)	log10 K
NC(=O)CC#CCO + O -> N + O=C(O)CC#CCO	0.159	0.162	-2.7
NC(=O)CC#CCO + ClCl -> NC(=O)CC#CC(O)Cl + Cl	-1.336	-1.293	21.8
NC(=O)CC#CCO + C -> C#CCO + CCC(N)=O	0.306	0.213	-3.6
NC(=O)CC#CCO + C -> CC#CCC(N)=O + CO	0.112	0.013	-0.2